# Calculated geometry and vibrations (isolated molecules, Å, at the energy minimum)

## C/C(=C/Br)c1ccc(N)cc1, C9H10BrN

21
C/C(=C/Br)c1ccc(N)cc1 C9H10BrN
C 0.2834 -0.5156 -1.8606
H 2.4227 -0.6113 -1.8511
H -0.3102 1.9683 -0.9343
C -0.4187 0.6899 2.2047
Br -2.2260 0.5463 -2.7683
C 1.5757 -1.2420 -2.1225
H -1.1321 1.9249 3.6475
H -0.0804 -1.3759 2.6853
H 1.6388 -2.1449 -1.5146
C -0.2607 1.2310 -0.1453
N -0.5795 1.0919 3.5316
H 0.3100 -2.0593 0.3643
C 0.0234 -0.0975 -0.4659
C -0.4744 1.6225 1.1673
C 0.0938 -1.0212 0.5786
C -0.5363 -0.2823 -2.8888
H 1.6682 -1.5265 -3.1686
C -0.1315 -0.6399 1.8932
H -0.6814 2.6607 1.3934
H -0.3000 -0.5801 -3.8982
H -0.8846 0.3610 4.1522

Harmonic vibrations (cm^-1): 40, 65, 137, 165, 186, 233, 260, 284, 302, 380, 414, 433, 460, 540, 573, 621, 654, 674, 742, 780, 794, 828, 841, 851, 955, 974, 1027, 1034, 1058, 1091, 1096, 1146, 1200, 1219, 1309, 1313, 1352, 1358, 1414, 1462, 1486, 1491, 1557, 1624, 1655, 1668, 1676, 3036, 3102, 3128, 3170, 3173, 3188, 3198, 3216, 3567, 3670
Zero-point energy: 105.6 kcal/mol
Entropy at 298.15 K (vibrations below 60 cm^-1 counted as 60): 436.4 J/(mol K)
Rotational constants (GHz): 1.334, 0.447, 0.362

## C/C(=C\Br)c1ccc(N)cc1, C9H10BrN

21
C/C(=C\Br)c1ccc(N)cc1 C9H10BrN
C 0.0635 1.9849 -2.0393
H -2.5966 -1.6378 3.0357
H 0.9507 -1.3547 2.5255
C 2.1072 0.5444 -1.9284
H -1.8990 0.3761 -1.1054
H 2.3690 0.9844 -2.8859
C 0.3213 -0.9638 1.7363
H -2.9192 -0.7999 0.7846
C 0.7379 0.9686 -1.4903
Br 0.6740 3.0150 -3.4961
H 1.9679 -0.1683 0.6453
H -0.8972 2.3177 -1.6818
H -1.0901 -1.8919 3.6910
C -1.2683 0.0275 -0.2990
N -1.6364 -1.8709 2.8465
C -1.8483 -0.6431 0.7658
H 2.1594 -0.5408 -2.0059
H 2.8571 0.8585 -1.2007
C 0.1135 0.2309 -0.3681
C 0.8944 -0.2943 0.6649
C -1.0607 -1.1425 1.8054

Harmonic vibrations (cm^-1): 48, 74, 88, 142, 192, 216, 269, 284, 306, 370, 416, 424, 492, 533, 544, 617, 652, 727, 735, 749, 808, 829, 844, 851, 955, 974, 997, 1031, 1059, 1087, 1096, 1149, 1204, 1250, 1310, 1312, 1344, 1358, 1416, 1463, 1490, 1496, 1558, 1620, 1655, 1658, 1674, 3040, 3104, 3151, 3172, 3172, 3192, 3197, 3227, 3569, 3672
Zero-point energy: 105.6 kcal/mol
Entropy at 298.15 K (vibrations below 60 cm^-1 counted as 60): 440.4 J/(mol K)
Rotational constants (GHz): 2.853, 0.281, 0.261

## CC(=O)N[C@H]1CC[C@H]([Si](C)(C)C)N[C@@H](CCO)C1, C13H28N2O2Si

46
CC(=O)N[C@H]1CC[C@H]([Si](C)(C)C)N[C@@H](CCO)C1 C13H28N2O2Si
C 1.9287 -3.4678 2.1450
H 0.2042 -1.8451 -2.6647
H -1.2452 0.5123 1.4846
Si -0.6143 2.9773 -0.6194
H -0.0206 5.2639 0.1011
H 0.6869 -0.0234 3.0543
H 1.0833 1.2853 -0.2788
H -0.7402 2.5497 -3.0516
C -0.2305 3.2772 -2.4200
C -2.4606 3.0696 -0.3294
C -1.8888 -1.5021 -2.8539
H 0.8399 3.1853 -2.6104
H -1.2915 -1.4124 -0.0643
C 0.8022 -1.4014 1.4328
H 1.6555 -0.9361 -0.5124
H 2.7181 -1.5949 2.3449
H -0.2409 1.8688 1.9405
H 2.8404 -4.5727 3.7089
H -1.5366 0.5021 -1.2447
N -0.5575 0.2926 -1.0860
H 3.9132 -3.3286 3.0405
C -0.0046 1.2550 -0.1276
H -0.5427 4.2765 -2.7279
H -3.0058 2.3415 -0.9329
H -2.7064 2.8844 0.7176
C 3.1511 -4.0664 2.7977
H -0.0113 4.1782 1.4855
N 1.9207 -2.1163 2.0286
O -3.0749 -1.3799 -2.0728
H 1.7936 0.4667 1.7780
C 0.8095 0.0220 1.9695
H -0.1025 -1.9096 1.7755
H -0.7839 -2.9983 -1.7685
H -2.0481 -2.1887 -3.6892
C -0.4845 -1.1346 -0.7566
H -1.7148 -0.5116 -3.2684
C -0.2465 0.9413 1.3613
C -0.6864 -1.9420 -2.0378
O 1.0006 -4.1594 1.7573
H -2.8418 4.0586 -0.5893
C 0.8321 -1.5206 -0.0921
H 1.0289 -2.5694 -0.3160
C 0.2528 4.2600 0.4307
H 3.5712 -4.8133 2.1287
H 1.3373 4.1704 0.3476
H -3.2891 -2.2440 -1.7158

Harmonic vibrations (cm^-1): 22, 36, 40, 46, 55, 63, 80, 92, 100, 132, 142, 147, 150, 163, 176, 186, 211, 213, 228, 256, 270, 272, 296, 301, 325, 380, 390, 395, 418, 436, 491, 500, 530, 590, 625, 637, 664, 678, 693, 701, 714, 764, 770, 779, 821, 829, 860, 862, 868, 889, 921, 929, 953, 962, 990, 1013, 1046, 1057, 1060, 1085, 1094, 1108, 1119, 1134, 1146, 1170, 1180, 1214, 1240, 1245, 1271, 1275, 1288, 1289, 1297, 1301, 1322, 1336, 1352, 1364, 1375, 1376, 1395, 1403, 1407, 1412, 1422, 1425, 1456, 1458, 1460, 1468, 1472, 1475, 1476, 1480, 1482, 1484, 1494, 1497, 1524, 1534, 1545, 1737, 2960, 2969, 2994, 3015, 3019, 3023, 3026, 3028, 3032, 3033, 3046, 3056, 3059, 3064, 3067, 3094, 3103, 3105, 3107, 3108, 3112, 3114, 3119, 3141, 3146, 3494, 3649, 3839
Zero-point energy: 254.2 kcal/mol
Entropy at 298.15 K (vibrations below 60 cm^-1 counted as 60): 673.6 J/(mol K)
Rotational constants (GHz): 0.493, 0.211, 0.163

## CC(=O)N[C@H]1CC[C@@H]([Si](C)(C)C)N[C@H](CCO)C1, C13H28N2O2Si

46
CC(=O)N[C@H]1CC[C@@H]([Si](C)(C)C)N[C@H](CCO)C1 C13H28N2O2Si
H 2.1652 -1.6961 0.5904
H 0.6956 0.3352 2.2732
C -1.8900 -0.8833 1.5071
H -0.4958 2.1563 -2.7077
C -2.3023 -1.2381 0.0766
H 3.1685 0.0713 -3.2776
H 1.2642 0.7827 0.0283
C 2.0008 -1.1910 1.5461
C -0.0145 -0.5473 -0.9123
H 3.1059 0.1030 -1.5121
H -3.1580 2.8787 3.5430
H 4.1028 -0.8851 1.8845
O -3.9553 0.4083 2.9264
H -3.3699 -1.0337 -0.0296
C 0.0823 -0.8110 -3.9775
H 3.0376 0.1383 2.8643
H -0.9467 -0.5019 -4.1629
H 0.0888 -1.8939 -3.8423
H 0.3050 -1.5970 -0.7975
H 1.9623 -1.9670 2.3153
C 0.5652 1.9079 -2.6565
H -0.4229 -1.5817 2.9256
H -2.1821 3.0375 2.0669
H -2.6039 -1.3600 2.1773
H -2.1730 -2.3177 -0.0433
H -1.8489 0.5347 -1.0617
C -3.0663 1.0770 2.4216
C -0.4846 -1.3879 1.8531
C 0.6626 -0.4420 1.5020
C 2.6464 -0.3242 -2.4043
O 3.2679 0.7363 0.8933
C 3.1797 -0.3002 1.8719
C -1.5429 -0.5146 -1.0326
H 1.0414 2.2870 -3.5623
Si 0.8212 0.0629 -2.4990
C -3.0724 2.5857 2.4994
H 0.6626 -0.5873 -4.8744
H -3.9527 2.9553 1.9775
N 0.4188 0.2681 0.2386
H -1.8485 -0.9554 -1.9850
N -2.0095 0.5389 1.7659
H -1.3509 1.1308 1.2818
H 0.9913 2.4443 -1.8074
H -0.3358 -2.3495 1.3556
H 3.9784 1.3288 1.1425
H 2.8120 -1.4033 -2.3822

Harmonic vibrations (cm^-1): 16, 28, 46, 60, 65, 83, 90, 109, 121, 132, 152, 159, 172, 178, 182, 196, 209, 220, 237, 245, 261, 290, 302, 305, 334, 352, 377, 454, 458, 491, 523, 558, 594, 616, 633, 667, 681, 695, 701, 719, 723, 755, 770, 779, 824, 856, 864, 867, 873, 894, 902, 936, 943, 970, 978, 999, 1016, 1042, 1060, 1066, 1081, 1103, 1117, 1130, 1155, 1176, 1189, 1228, 1235, 1245, 1272, 1274, 1284, 1289, 1290, 1297, 1312, 1328, 1336, 1357, 1369, 1381, 1388, 1394, 1402, 1407, 1411, 1454, 1458, 1460, 1465, 1469, 1471, 1472, 1480, 1482, 1482, 1488, 1494, 1499, 1525, 1530, 1550, 1734, 2925, 3003, 3008, 3019, 3022, 3023, 3026, 3026, 3026, 3034, 3053, 3054, 3064, 3073, 3075, 3079, 3094, 3100, 3105, 3107, 3110, 3114, 3116, 3138, 3145, 3528, 3568, 3856
Zero-point energy: 254.9 kcal/mol
Entropy at 298.15 K (vibrations below 60 cm^-1 counted as 60): 657.6 J/(mol K)
Rotational constants (GHz): 0.462, 0.252, 0.203

## Cc1cccc(S[C@]23CC[C@@]2(OC(=O)c2nnsn2)S3)c1, C13H11N3O2S3

32
Cc1cccc(S[C@]23CC[C@@]2(OC(=O)c2nnsn2)S3)c1 C13H11N3O2S3
H 3.1396 -2.7534 0.7474
N 2.0278 0.5780 -1.8940
H 2.6580 1.8066 1.9047
N 2.7744 -1.7405 -2.1103
C -0.3398 -0.0533 -1.5717
H -0.4687 -1.9425 1.1866
C -2.4417 1.3523 0.3349
C 0.6041 1.2135 1.8173
C 2.1209 -2.7697 1.1308
C 1.6009 -1.3763 1.3458
H -3.4035 2.3329 -2.3140
C 2.4652 -0.2993 1.5337
H 2.1234 -3.3273 2.0681
C 0.2259 -1.1331 1.3704
H -4.1624 0.1719 -0.3133
C -3.0819 1.4632 -1.7491
H 1.5001 -3.3096 0.4182
H -3.0630 0.5752 -2.3738
S -1.8666 3.0968 0.0941
O -0.5128 1.2702 -1.4038
H 0.2154 2.2025 2.0054
H -4.5566 1.9031 -0.0863
N 1.4969 -1.6583 -1.9483
C -0.2709 0.1473 1.6070
C 1.0990 -0.3547 -1.8250
S 3.4166 -0.2074 -2.1051
H 3.5348 -0.4668 1.5091
S -2.0324 0.3406 1.7225
C -1.7842 1.6486 -0.9688
C -3.7932 1.1922 -0.3864
C 1.9721 0.9836 1.7602
O -1.1975 -0.8863 -1.5063

Harmonic vibrations (cm^-1): 28, 40, 50, 69, 75, 86, 91, 101, 148, 165, 188, 205, 223, 234, 251, 272, 308, 330, 352, 389, 405, 441, 450, 479, 522, 527, 548, 565, 587, 607, 652, 670, 692, 696, 706, 790, 793, 800, 812, 869, 877, 884, 906, 927, 935, 979, 996, 1005, 1014, 1016, 1036, 1068, 1090, 1106, 1126, 1129, 1154, 1182, 1187, 1217, 1224, 1236, 1242, 1282, 1302, 1324, 1337, 1374, 1418, 1439, 1467, 1476, 1490, 1494, 1499, 1514, 1619, 1638, 1810, 3040, 3086, 3096, 3110, 3131, 3153, 3166, 3169, 3185, 3194, 3219
Zero-point energy: 141.2 kcal/mol
Entropy at 298.15 K (vibrations below 60 cm^-1 counted as 60): 596.1 J/(mol K)
Rotational constants (GHz): 0.439, 0.219, 0.188

## COC[C@H]1CC[C@H]1Oc1ccccc1, C12H16O2

30
COC[C@H]1CC[C@H]1Oc1ccccc1 C12H16O2
C -1.1279 -1.0792 1.2607
H -4.5049 0.5905 -0.0593
H -1.1326 -1.2134 2.3406
H 4.8956 2.0091 -2.0747
H 2.4865 -1.1424 -0.4661
C 3.0195 2.6108 -1.2076
C -0.1346 -1.7825 -0.5347
H -0.5555 -1.2252 -1.3697
C 1.8612 2.1966 -0.5721
C 3.9931 1.6844 -1.5785
O -3.4172 -0.5138 1.3154
C -4.4402 0.4059 1.0177
H -2.1714 0.1220 -0.2014
H -0.8902 -3.2420 0.9278
H 1.0966 2.9014 -0.2780
C 3.7890 0.3414 -1.3020
C 2.6269 -0.0916 -0.6640
H -5.3757 -0.0237 1.3641
C 1.6615 0.8424 -0.2989
O 0.4925 0.5322 0.3265
H 4.5351 -0.3883 -1.5842
C -1.2308 -2.3573 0.3946
H -4.2726 1.3615 1.5243
H 1.0519 -1.2342 1.2276
H -2.2065 -2.5543 -0.0406
C 0.2442 -0.8273 0.6140
H 0.6294 -2.4611 -0.9061
H -1.9284 0.9187 1.3563
C -2.1586 -0.0421 0.8837
H 3.1643 3.6616 -1.4151

Harmonic vibrations (cm^-1): 37, 48, 65, 94, 110, 151, 160, 229, 236, 241, 320, 353, 419, 422, 482, 512, 529, 604, 624, 700, 703, 764, 780, 831, 839, 884, 898, 903, 950, 964, 977, 982, 996, 1005, 1015, 1046, 1086, 1102, 1119, 1153, 1165, 1170, 1173, 1189, 1193, 1211, 1237, 1244, 1261, 1267, 1280, 1291, 1318, 1332, 1358, 1360, 1388, 1435, 1482, 1484, 1492, 1499, 1504, 1514, 1527, 1533, 1637, 1652, 2984, 2994, 3029, 3037, 3048, 3075, 3081, 3098, 3130, 3139, 3146, 3184, 3190, 3204, 3212, 3225
Zero-point energy: 162.0 kcal/mol
Entropy at 298.15 K (vibrations below 60 cm^-1 counted as 60): 481.6 J/(mol K)
Rotational constants (GHz): 1.636, 0.321, 0.279